## Calculated conformers (isolated molecules, atoms numbered as in the SMILES, hydrogens last, ±0.004 eV)

### C[S@](=O)/C(=C/F)C1CC1

conformer: shape, energy above the lowest (eV)
1: C1-S2-C4-C5 119°; S2-C4-C7-C8 -54°, 0.000
2: C1-S2-C4-C5 114°; S2-C4-C7-C8 95°, 0.024
3: C1-S2-C4-C5 -114°; S2-C4-C7-C8 157°, 0.032
4: C1-S2-C4-C5 -132°; S2-C4-C7-C8 125°, 0.033
5: C1-S2-C4-C5 -118°; S2-C4-C7-C8 179°, 0.035

### C[S@](=O)/C(=C/c1ccc(Cl)cc1)C1CC1

1: C1-S2-C4-C5 117°; C4-C5-C6-C7 27°; S2-C4-C13-C14 -123°, 0.000
2: C1-S2-C4-C5 -129°; C4-C5-C6-C7 -28°; S2-C4-C13-C14 126°, 0.095
3: C1-S2-C4-C5 114°; C4-C5-C6-C7 99°; S2-C4-C13-C14 -108°, 0.150

### C[S@](=O)/C(=C\c1ccc(Cl)cc1)C1CC1

1: C1-S2-C4-C5 -104°; C4-C5-C6-C7 131°; S2-C4-C13-C14 -104°, 0.000
2: C1-S2-C4-C5 -89°; C4-C5-C6-C7 -53°; S2-C4-C13-C14 -105°, 0.002

### C[S@](=O)/C(=C/c1ccco1)C1CC1

1: C1-S2-C4-C5 115°; C4-C5-C6-C7 -173°; S2-C4-C11-C12 -42°, 0.000
2: C1-S2-C4-C5 114°; C4-C5-C6-C7 9°; S2-C4-C11-C12 -45°, 0.003
3: C1-S2-C4-C5 -123°; C4-C5-C6-C7 4°; S2-C4-C11-C12 97°, 0.069
4: C1-S2-C4-C5 106°; C4-C5-C6-C7 -179°; S2-C4-C11-C12 83°, 0.076

### C[S@](=O)/C(=C\c1cccs1)C1CC1

1: C1-S2-C4-C5 -100°; C4-C5-C6-C7 180°; S2-C4-C11-C12 -102°, 0.000
2: C1-S2-C4-C5 -105°; C4-C5-C6-C7 25°; S2-C4-C11-C12 -174°, 0.040
3: C1-S2-C4-C5 -98°; C4-C5-C6-C7 15°; S2-C4-C11-C12 -170°, 0.041
4: C1-S2-C4-C5 -82°; C4-C5-C6-C7 -1°; S2-C4-C11-C12 167°, 0.066

### C[S@](=O)/C=C(/C#N)C1CC1

1: C1-S2-C4-C5 123°; C4-C5-C8-C9 -146°, 0.000
2: C1-S2-C4-C5 -92°; C4-C5-C8-C9 -128°, 0.137
3: C1-S2-C4-C5 162°; C4-C5-C8-C9 135°, 0.146
4: C1-S2-C4-C5 -118°; C4-C5-C8-C9 -41°, 0.181